Computed electron affinities of radicals (isolated molecules, 298.15 K, machine-learned potential, ±0.5 kcal/mol)

| radical | anion | electron affinity (kcal/mol) |
| --- | --- | --- |
| COCNC(=O)OC[S] | COCNC(=O)OC[S-] | 56.1 |
| COC(=O)NC[O] | COC(=O)NC[O-] | 56.3 |
| COCOC(=O)NC[S] | COCOC(=O)NC[S-] | 59.9 |
| COC(=O)[N]CN(C)C | COC(=O)[N-]CN(C)C | 62.5 |
| CSCNC(=O)OC[S] | CSCNC(=O)OC[S-] | 64.3 |
| COC[N]C(=O)OCN | COC[N-]C(=O)OCN | 65.1 |
| COC[N]C(=O)OC | COC[N-]C(=O)OC | 65.5 |
| CSC[N]C(=O)OCN | CSC[N-]C(=O)OCN | 68.7 |
| COC(=O)[N]CO | COC(=O)[N-]CO | 69.1 |
| COC(=O)[N]CF | COC(=O)[N-]CF | 70.4 |
| COC[N]C(=O)OCS | COC[N-]C(=O)OCS | 73.1 |
| COC[N]C(=O)OCO | COC[N-]C(=O)OCO | 73.8 |
| CSC[N]C(=O)OCS | CSC[N-]C(=O)OCS | 74.0 |
| COC[N]C(=O)OCF | COC[N-]C(=O)OCF | 74.2 |
| COCOC(=O)[N]CS | COCOC(=O)[N-]CS | 74.7 |